Calculated forces (±0.009 eV/Å), one bond to hydrogen stretched or pressed. Atoms in the order of the SMILES, hydrogens last

| molecule | bond | relaxed length (Å) | length (Å) | force on H, away from its neighbour (eV/Å) | energy above the relaxed shape (eV) |
| --- | --- | --- | --- | --- | --- |
| CC(=O)N/N=C\C=C\C(N)=O | N10–H19 | 1.003 | 1.204 | -5.156 | 0.633 |